Geometry, calculated (gas phase, Å, at the energy minimum)

25
C9H14O2
H 0.953 1.083 -2.361
H -0.246 1.984 0.300
C 0.045 -0.516 1.229
C 0.186 1.300 -0.425
H 0.644 -2.590 0.982
H 0.804 -0.760 -0.718
C -0.116 -2.243 2.928
C -0.853 3.230 -3.112
H -0.534 -1.532 3.628
H 0.555 -5.379 3.272
H -1.931 1.979 -2.108
H -0.382 0.185 1.939
C 0.282 3.173 -2.094
H 1.537 -4.225 2.339
H 0.023 3.804 -1.244
C 0.374 -0.070 0.001
O -0.005 -3.462 3.492
H -0.598 2.618 -3.984
C 0.528 -4.480 2.666
C 0.224 -1.878 1.680
O -2.086 2.816 -2.554
H 1.184 3.581 -2.557
C 0.521 1.769 -1.638
H -0.105 -4.640 1.793
H -1.004 4.252 -3.453

Structure: CO/C=C/C=C/C=C/CCO